Calculated isomers (gas phase, 298.15 K):

C6H11NO4S (±0.2 kcal/mol):

isomer: enthalpy above the lowest of these (kcal/mol)
- CC(=O)N/C=C/[C@@H](O)S(C)(=O)=O: 3.2
- CC(=O)N/C=C\[C@@H](O)S(C)(=O)=O: 0.0

C12H14N2O (±0.2 kcal/mol):

- CC(=O)N/C=C\C=N/c1ccc(C)cc1: 8.0
- CC(=O)N/C=C/C=N\c1ccc(C)cc1: 7.0
- CC(=O)N/C=C/C=N/c1ccc(C)cc1: 6.0
- CC(=O)N/C=C\C=N\c1ccc(C)cc1: 0.0

C9H11NO3 (±0.2 kcal/mol):

- CO/C(CC=O)=N\Cc1ccco1: 4.2
- CO/C(CC=O)=N/Cc1ccco1: 0.0

C3H6FN (±0.15 kcal/mol):

- C[C@@H]1C[N@]1F: 1.5
- C[C@@H]1C[N@@]1F: 0.0

C6H11NO2 (±0.19 kcal/mol):

- CC(C)(C)/C=C\[N+](=O)[O-]: 6.4
- CC(C)(C)/C=C/[N+](=O)[O-]: 0.0

C7H8O (±0.18 kcal/mol):

- C#CC[C@@H]1C[C@@H]1C=O: 1.1
- C#CC[C@@H]1C[C@H]1C=O: 0.0

C5H7BrO3 (±0.4 kcal/mol):

- COC(=O)C[C@@H](Br)C=O: 1.0
- CC(=O)O[C@@H](C=O)CBr: 0.0

C8H10O2 (±0.5 kcal/mol):

- C#CC[C@@H]1O[C@H]1CC(C)=O: 49.5
- C#CC[C@@H]1C[C@H]1OC(C)=O: 37.2
- CC(=O)OCC#CC1CC1: 36.7
- C#C[C@@H]1CC[C@@H](CO)C1=O: 26.4
- COC(=O)C1C=CCC=C1: 0.0